**Calculated electron affinities of radicals (isolated molecules, 298.15 K, ±0.5 kcal/mol)**

radical	anion	electron affinity (kcal/mol)
CCCCCCC[NH]	CCCCCCC[NH-]	17.1